Molecules in contact (computed, gas phase, best geometry found, against the relaxed molecules far apart, ±0.1 kcal/mol):

| pair | binding energy (kcal/mol) | closest contact |
| --- | --- | --- |
| OC[C@@H]([SiH3])Cl with C | 1.5 | H···H 2.37 Å |
| FCP with COC=O | 3.9 | F···H 2.37 Å |
| c1ccncc1 with CC#N | 4.8 | N···H 2.45 Å |
| O=C(Br)C[SiH3] with F | 7.3 | O···H 1.77 Å |
| C[NH3+] with CSC | 18.0 | H···S 2.14 Å |
| O=C[O-] with CNC(C)=O | 26.7 | O···H 1.76 Å |

17
OC[C@@H]([SiH3])Cl and C, binding energy 1.5 kcal/mol
O -0.795 0.496 1.221
C 0.393 1.054 0.708
C 0.465 1.010 -0.806
Si 2.003 1.820 -1.536
Cl 0.468 -0.716 -1.338
H -0.829 -0.425 0.945
H 1.276 0.562 1.130
H 0.400 2.098 1.024
H -0.446 1.439 -1.222
H 3.194 1.155 -0.980
H 1.971 1.683 -3.001
H 2.007 3.249 -1.161
C -2.021 -2.683 1.004
H -2.344 -2.034 1.814
H -0.963 -2.908 1.111
H -2.587 -3.608 1.038
H -2.193 -2.193 0.049

15
FCP and COC=O, binding energy 3.9 kcal/mol
F 0.016 1.429 1.079
C 0.917 0.567 1.705
P 2.647 0.743 1.104
H 0.585 -0.452 1.519
H 0.884 0.778 2.773
H 2.336 0.721 -0.270
H 2.696 2.150 1.190
C -2.159 -0.497 -0.698
O -1.398 -0.567 -1.916
C -0.159 -1.024 -1.770
O 0.341 -1.380 -0.736
H -2.208 -1.479 -0.235
H -1.698 0.210 -0.015
H -3.146 -0.164 -0.993
H 0.347 -1.034 -2.739

17
c1ccncc1 and CC#N, binding energy 4.8 kcal/mol
C -0.254 0.790 -2.760
C 0.846 1.400 -2.171
C 1.137 1.106 -0.846
N 0.417 0.265 -0.097
C -0.640 -0.316 -0.676
C -1.012 -0.086 -1.995
H -0.514 0.993 -3.789
H 1.468 2.090 -2.722
H 1.988 1.566 -0.359
H -1.211 -0.993 -0.054
H -1.877 -0.585 -2.406
C 0.341 -0.782 3.135
C -0.824 -1.543 2.698
N -1.745 -2.133 2.326
H 1.079 -1.451 3.568
H 0.760 -0.274 2.267
H 0.042 -0.049 3.880